## Reaction thermochemistry (computed, isolated molecules, 298.15 K, machine-learned potential, ±0.6 kcal/mol)

reaction: type; reaction enthalpy (kcal/mol)
- CNS(=O)(=O)CF + chlorine (ClCl) -> O=S(=O)(CF)NCCl + hydrogen chloride (Cl): chlorination of a saturated carbon; -30.0
- CNS(=O)(=O)CF + chlorine (ClCl) -> CNS(=O)(=O)C(F)Cl + hydrogen chloride (Cl): chlorination of a saturated carbon; -27.2
- 2-cyanomethylpyridine (N#CCc1ccccn1) + chlorine (ClCl) -> N#CC(Cl)c1ccccn1 + hydrogen chloride (Cl): chlorination of a saturated carbon; -22.0
- 2-cyanomethylpyridine (N#CCc1ccccn1) + chlorine (ClCl) -> N#CCc1cc(Cl)ccn1 + hydrogen chloride (Cl): chlorination of the aromatic ring; -28.7
- N#CC(N)CCF + methane (C) -> CCCF + N#CCN: exchange of groups with methane; 5.2
- N#CC(N)CCF + methane (C) -> acetonitrile (CC#N) + NCCCF: exchange of groups with methane; 2.4
- COC(=O)CC(N)CO -> COC(=O)CC(N)C=O + hydrogen ([H][H]): loss of hydrogen from the alcohol; 19.6
- COC(=O)CC(N)CO + chlorine (ClCl) -> COC(=O)CC(N)C(O)Cl + hydrogen chloride (Cl): chlorination of a saturated carbon; -35.9